Vibrations of O=C=C(S)CCCl, C4H5ClOS, computed (gas phase, harmonic)

Harmonic vibrations (cm^-1): 30, 70, 150, 186, 258, 316, 336, 474, 550, 583, 654, 694, 895, 924, 964, 1044, 1105, 1194, 1239, 1323, 1341, 1403, 1469, 1490, 2187, 2638, 3033, 3088, 3098, 3155
Zero-point energy: 51.3 kcal/mol
Entropy at 298.15 K (vibrations below 60 cm^-1 counted as 60): 380.0 J/(mol K)
Rotational constants (GHz): 2.175, 1.193, 0.948